# Conformers (computed, isolated molecules, atoms numbered as in the SMILES, hydrogens last, ±0.004 eV)

## N#CC[C@@H]1C=C[C@@H](c2ccc(N)cc2)C=C1

conformer: shape, ΔE (eV)
1: C2-C3-C4-C5 -61°; C6-C7-C8-C9 -121°; C10-C11-N12-H25 26°, 0.000
2: C2-C3-C4-C5 62°; C6-C7-C8-C9 61°; C10-C11-N12-H25 -157°, 0.016

## N#CC[C@@H]1C=C[C@H](c2ccco2)C=C1

1: C2-C3-C4-C5 -175°; C6-C7-C8-C9 118°, 0.000
2: C2-C3-C4-C5 63°; C6-C7-C8-C9 -63°, 0.003
3: C2-C3-C4-C5 -61°; C6-C7-C8-C9 -18°, 0.006
4: C2-C3-C4-C5 63°; C6-C7-C8-C9 117°, 0.060